Conformers, computed (gas phase, atoms numbered as in the SMILES, hydrogens last, machine-learned potential, ±0.1 kcal/mol)

CS[C@]12CCC[C@H]1[C@@H](/N=N/C1CC1)OC2

conformer: shape, energy above the lowest (kcal/mol)
1: C1-S2-C3-C4 176°; C7-C8-N9-N10 -116°; N9-N10-C11-C12 -145°, 0.00
2: C1-S2-C3-C4 175°; C7-C8-N9-N10 -120°; N9-N10-C11-C12 -147°, 0.03
3: C1-S2-C3-C4 174°; C7-C8-N9-N10 109°; N9-N10-C11-C12 -148°, 1.63
4: C1-S2-C3-C4 -67°; C7-C8-N9-N10 112°; N9-N10-C11-C12 -146°, 2.25

O=C(O)n1c(CCO)nnc1/C(S)=N\O

1: O1-C2-O3-H16 1°; O1-C2-N4-C5 -149°; N4-C5-C6-C7 172°; C5-C6-C7-O8 64°; C6-C7-O8-H21 -68°; hydrogen bond O8-H···N9 2.14 Å, 0.00
2: O1-C2-O3-H16 -2°; O1-C2-N4-C5 153°; N4-C5-C6-C7 179°; C5-C6-C7-O8 63°; C6-C7-O8-H21 -69°; hydrogen bond O8-H···N9 2.16 Å, 0.30
3: O1-C2-O3-H16 -5°; O1-C2-N4-C5 -32°; N4-C5-C6-C7 -79°; C5-C6-C7-O8 61°; C6-C7-O8-H21 63°, 0.73
4: O1-C2-O3-H16 7°; O1-C2-N4-C5 31°; N4-C5-C6-C7 -91°; C5-C6-C7-O8 54°; C6-C7-O8-H21 44°; hydrogen bond O8-H···O1 2.05 Å, 1.08